Heats of reaction (computed, isolated molecules, 298.15 K, machine-learned potential, ±0.03 eV):

reaction: type; reaction enthalpy (eV)
O=[N+]([O-])c1nn[nH]c1F + O (water) -> Fc1cnn[nH]1 + O[N+](=O)[O-] (nitric acid): reverse of the nitration of the aromatic ring with nitric acid; 0.895
Fc1[nH]nnc1Cl + Cl (hydrogen chloride) -> Fc1cnn[nH]1 + ClCl (chlorine): reverse of the chlorination of the aromatic ring; 1.047
Fc1ncnnc1Cl + Cl (hydrogen chloride) -> Fc1cnncn1 + ClCl (chlorine): reverse of the chlorination of the aromatic ring; 1.142
O=[N+]([O-])c1nncnc1F + O (water) -> Fc1cnncn1 + O[N+](=O)[O-] (nitric acid): reverse of the nitration of the aromatic ring with nitric acid; 0.770
Fc1cnnnc1Cl + Cl (hydrogen chloride) -> Fc1cnnnc1 + ClCl (chlorine): reverse of the chlorination of the aromatic ring; 1.166
O=[N+]([O-])c1nnncc1F + O (water) -> Fc1cnnnc1 + O[N+](=O)[O-] (nitric acid): reverse of the nitration of the aromatic ring with nitric acid; 0.770
Fc1nonc1Cl + Cl (hydrogen chloride) -> Fc1cnon1 + ClCl (chlorine): reverse of the chlorination of the aromatic ring; 0.999
O=[N+]([O-])c1nonc1F + O (water) -> Fc1cnon1 + O[N+](=O)[O-] (nitric acid): reverse of the nitration of the aromatic ring with nitric acid; 0.617
Fc1nc(C(F)(F)Cl)ns1 + Cl (hydrogen chloride) -> Fc1nc(C(F)F)ns1 + ClCl (chlorine): reverse of the chlorination of a saturated carbon; 1.177
Fc1nncc(Cl)n1 + Cl (hydrogen chloride) -> Fc1nccnn1 + ClCl (chlorine): reverse of the chlorination of the aromatic ring; 1.269
O=[N+]([O-])c1cnnc(F)n1 + O (water) -> Fc1nccnn1 + O[N+](=O)[O-] (nitric acid): reverse of the nitration of the aromatic ring with nitric acid; 0.958
Fc1ncnc(Cl)n1 + Br (hydrogen bromide) -> Fc1ncnc(Br)n1 + Cl (hydrogen chloride): reverse of the exchange of bromine for chlorine; 0.003
Fc1nc(Cl)nc(Br)n1 + Cl (hydrogen chloride) -> Fc1ncnc(Br)n1 + ClCl (chlorine): reverse of the chlorination of the aromatic ring; 1.238
O=[N+]([O-])c1noc(F)n1 + O (water) -> Fc1ncno1 + O[N+](=O)[O-] (nitric acid): reverse of the nitration of the aromatic ring with nitric acid; 0.689
Fc1nc(Cl)no1 + Cl (hydrogen chloride) -> Fc1ncno1 + ClCl (chlorine): reverse of the chlorination of the aromatic ring; 1.085
Fc1nnc(Cl)[nH]1 + Cl (hydrogen chloride) -> Fc1nnc[nH]1 + ClCl (chlorine): reverse of the chlorination of the aromatic ring; 1.107
O=[N+]([O-])c1nnc(F)[nH]1 + O (water) -> Fc1nnc[nH]1 + O[N+](=O)[O-] (nitric acid): reverse of the nitration of the aromatic ring with nitric acid; 0.931